Geometry, calculated (gas phase, Å, at the energy minimum):

36
C15H19FSi
H 1.70 -2.43 -2.97
H 2.02 -3.24 1.82
C -1.83 4.60 0.87
C -0.23 -1.15 1.09
H -0.27 -1.83 1.93
H 1.12 -3.96 -2.33
H -4.64 2.70 0.71
H 3.03 -4.12 0.68
C -0.44 0.55 -1.14
C 1.85 -3.17 -2.19
H -2.92 0.93 0.32
H 3.91 -1.28 -0.44
H -0.36 0.54 2.32
C -3.17 4.24 0.89
H -0.65 1.22 -1.97
C 2.04 -3.68 0.82
C -0.27 0.17 1.31
C 2.88 -0.96 -0.32
F -4.09 5.20 1.10
Si 1.70 -2.40 -0.49
H 2.84 -3.61 -2.33
H 1.31 -4.49 0.79
H 2.78 -0.49 0.66
H 2.67 -0.20 -1.08
C -2.62 1.96 0.47
C -0.39 -0.77 -1.35
H -0.56 -1.15 -2.35
H -1.55 5.63 1.02
H -0.72 -2.63 -0.37
H 0.75 1.68 0.22
H 0.17 3.87 0.63
C -1.26 2.28 0.45
C -0.88 3.61 0.65
C -0.08 -1.75 -0.27
C -3.58 2.94 0.69
C -0.23 1.19 0.20

Structure: C[Si](C)(C)[C@H]1C=C[C@H](c2ccc(F)cc2)C=C1

33
C13H18SSi
H 2.57 -0.43 -0.37
C 2.23 1.90 -2.63
H -0.63 -2.10 -1.39
H 2.19 0.92 -3.10
H -0.78 -3.72 2.16
C -1.71 -3.34 1.78
C -3.99 -3.27 1.38
Si 1.65 1.82 -0.85
C -0.33 -0.03 -1.50
H -0.83 2.19 1.09
H 1.18 4.24 -0.56
C 2.65 0.55 0.09
H 3.70 0.83 0.13
H 2.84 3.85 -0.10
C -0.66 1.25 0.59
H -5.04 -3.51 1.37
H 1.51 3.47 0.99
C -0.18 1.29 -0.82
H -1.20 0.14 2.29
S -3.42 -1.86 0.59
C -1.79 -2.18 1.05
C -0.87 0.11 1.26
H -0.26 -0.05 -2.58
H 2.29 0.47 1.12
H 0.24 -1.70 1.07
H -3.12 -4.88 2.52
H -0.72 2.07 -1.38
H 3.26 2.25 -2.68
C 1.81 3.50 -0.05
H 1.62 2.59 -3.21
C -0.54 -1.17 -0.85
C -0.67 -1.26 0.65
C -2.98 -3.96 1.97

Structure: C[Si](C)(C)[C@H]1C=C[C@H](c2cccs2)C=C1

30
C14H13F3
C -2.35 -2.44 -3.32
C -0.62 -1.65 -1.66
H -2.05 -2.08 -4.30
F 4.43 0.84 1.60
C -0.23 0.56 2.08
C -1.88 -1.50 -2.25
H 2.55 1.90 2.95
C -0.98 0.30 -0.28
C -0.48 1.27 0.78
C 1.92 1.97 0.91
C 0.74 2.00 0.30
F 3.02 -0.71 1.08
H 1.05 -0.03 3.63
H 0.81 -0.89 -0.25
H -3.67 -0.31 -2.26
H -1.07 0.03 2.51
C -0.17 -0.76 -0.69
H -1.28 2.00 0.94
H 0.63 2.57 -0.61
C 0.95 0.52 2.70
C 2.17 1.22 2.18
H -3.43 -2.53 -3.32
H 0.01 -2.47 -1.97
C -2.23 0.45 -0.85
H -1.92 -3.43 -3.18
F 3.59 -0.42 3.14
H 2.76 2.52 0.50
C 3.30 0.22 2.00
C -2.68 -0.44 -1.82
H -2.87 1.27 -0.54

Structure: Cc1ccc([C@H]2C=C[C@@H](C(F)(F)F)C=C2)cc1